Effects of one substituent (computed, gas phase, 298.15 K, machine-learned potential, ±2 kJ/mol)

Bond dissociation enthalpy

{"substituent": "fluoro", "molecule": "O=C(OCS)c1cccc(F)c1", "product": "[O]C(=O)c1cccc(F)c1 + [CH2]S", "bond_dissociation_enthalpy_kj_per_mol": 350}
{"substituent": "acetoxy", "molecule": "CC(=O)Oc1cccc(C(=O)OCS)c1", "product": "CC(=O)Oc1cccc(C([O])=O)c1 + [CH2]S", "bond_dissociation_enthalpy_kj_per_mol": 349}
{"substituent": "chloro", "molecule": "O=C(OCS)c1cccc(Cl)c1", "product": "[O]C(=O)c1cccc(Cl)c1 + [CH2]S", "bond_dissociation_enthalpy_kj_per_mol": 350}
{"substituent": "benzyl", "molecule": "O=C(OCS)c1cccc(Cc2ccccc2)c1", "product": "[O]C(=O)c1cccc(Cc2ccccc2)c1 + [CH2]S", "bond_dissociation_enthalpy_kj_per_mol": 348}
{"substituent": "acetyl", "molecule": "CC(=O)c1cccc(C(=O)OCS)c1", "product": "CC(=O)c1cccc(C([O])=O)c1 + [CH2]S", "bond_dissociation_enthalpy_kj_per_mol": 350}

Deprotonation enthalpy

{"substituent": "H", "molecule": "COc1ccc(CC(C)=O)cc1", "product": "COc1ccc([CH-]C(C)=O)cc1", "deprotonation_enthalpy_kj_per_mol": 1473}
{"substituent": "hydroxymethyl", "molecule": "COc1ccc(CC(=O)CCO)cc1", "product": "COc1ccc([CH-]C(=O)CCO)cc1", "deprotonation_enthalpy_kj_per_mol": 1435}
{"substituent": "methyl", "molecule": "CCC(=O)Cc1ccc(OC)cc1", "product": "CCC(=O)[CH-]c1ccc(OC)cc1", "deprotonation_enthalpy_kj_per_mol": 1472}
{"substituent": "acetoxy", "molecule": "COc1ccc(CC(=O)COC(C)=O)cc1", "product": "COc1ccc([CH-]C(=O)COC(C)=O)cc1", "deprotonation_enthalpy_kj_per_mol": 1449}
{"substituent": "hydroxy", "molecule": "COc1ccc(CC(=O)CO)cc1", "product": "COc1ccc([CH-]C(=O)CO)cc1", "deprotonation_enthalpy_kj_per_mol": 1438}

Proton affinity

{"substituent": "fluoromethyl", "molecule": "FCCO[SiH3]", "product": "FCC[OH+][SiH3]", "proton_affinity_kj_per_mol": 786}
{"substituent": "nitro", "molecule": "O=[N+]([O-])CO[SiH3]", "product": "O=[N+]([O-])C[OH+][SiH3]", "proton_affinity_kj_per_mol": 732}
{"substituent": "methoxy", "molecule": "COCO[SiH3]", "product": "COC[OH+][SiH3]", "proton_affinity_kj_per_mol": 794}
{"substituent": "4-methoxyphenyl", "molecule": "COc1ccc(CO[SiH3])cc1", "product": "COc1ccc(C[OH+][SiH3])cc1", "proton_affinity_kj_per_mol": 832}
{"substituent": "mercapto", "molecule": "[SiH3]OCS", "product": "[SiH3][OH+]CS", "proton_affinity_kj_per_mol": 789}